Computed electron affinities of radicals (gas phase, 298.15 K, machine-learned potential, ±1.9 kJ/mol)

| radical | anion | electron affinity (kJ/mol) |
| --- | --- | --- |
| [O]C(=O)N1CCCO1 | O=C([O-])N1CCCO1 | 352.5 |
| [O]B(O)N1CCCO1 | [O-]B(O)N1CCCO1 | 257.4 |
| [S]N1CCCO1 | [S-]N1CCCO1 | 155.9 |